Bond strengths, computed (isolated molecules, 298.15 K, machine-learned potential, ±0.02 eV)

CCC1=CCC1:

bond	radicals formed	bond dissociation enthalpy (eV)
C-H	CCC1=[C]CC1 + hydrogen atom, [H]	4.835
C-C	ethyl radical, [CH2]C + [C]1=CCC1	4.468
C-H	[CH2]CC1=CCC1 + hydrogen atom, [H]	4.411
C-H	CCC1=CC[CH]1 + hydrogen atom, [H]	3.978
C-H	CCC1=C[CH]C1 + hydrogen atom, [H]	3.962
C-H	C[CH]C1=CCC1 + hydrogen atom, [H]	3.645
C-C	methyl radical, [CH3] + [CH2]C1=CCC1	3.236

CCC1C=C(C(F)(F)F)C1:

bond	radicals formed	bond dissociation enthalpy (eV)
C-F	CCC1C=C([C](F)F)C1 + fluorine atom, [F]	5.495
C-H	CCC1[C]=C(C(F)(F)F)C1 + hydrogen atom, [H]	4.901
C-C	CCC1C=[C]C1 + F[C](F)F	4.806
C-H	[CH2]CC1C=C(C(F)(F)F)C1 + hydrogen atom, [H]	4.404
C-H	C[CH]C1C=C(C(F)(F)F)C1 + hydrogen atom, [H]	4.279
C-H	CCC1[CH]C(C(F)(F)F)=C1 + hydrogen atom, [H]	4.042
C-C	methyl radical, [CH3] + [CH2]C1C=C(C(F)(F)F)C1	3.880
C-H	CC[C]1C=C(C(F)(F)F)C1 + hydrogen atom, [H]	3.865
C-C	ethyl radical, [CH2]C + FC(F)(F)C1=C[CH]C1	3.509

CN(C)C1=CC(c2ccccc2)C1:

bond	radicals formed	bond dissociation enthalpy (eV)
C-H	CN(C)C1=[C]C(c2ccccc2)C1 + hydrogen atom, [H]	4.918
C-H	CN(C)C1=CC(c2cc[c]cc2)C1 + hydrogen atom, [H]	4.888
C-H	CN(C)C1=CC(c2[c]cccc2)C1 + hydrogen atom, [H]	4.885
C-H	CN(C)C1=CC(c2c[c]ccc2)C1 + hydrogen atom, [H]	4.862
C-N	C[N]C + [C]1=CC(c2ccccc2)C1	4.378
C-C	CN(C)C1=C[CH]C1 + phenyl radical, [c]1ccccc1	4.131
C-H	CN(C)C1=CC(c2ccccc2)[CH]1 + hydrogen atom, [H]	3.988
C-H	[CH2]N(C)C1=CC(c2ccccc2)C1 + hydrogen atom, [H]	3.952
C-H	CN(C)C1=C[C](c2ccccc2)C1 + hydrogen atom, [H]	3.475
C-N	methyl radical, [CH3] + C[N]C1=CC(c2ccccc2)C1	2.989